## Effects of one substituent, calculated (isolated molecules, 298.15 K, from a machine-learned potential, ±2 kJ/mol)

### Bond dissociation enthalpy

substituent: molecule | product | bond dissociation enthalpy (kJ/mol)
phenyl: Clc1cccc(CCc2ccccc2)c1 | Clc1cccc(C[CH]c2ccccc2)c1 + [H] | 374
formyl: O=CCCc1cccc(Cl)c1 | O=C[CH]Cc1cccc(Cl)c1 + [H] | 379
cyano: N#CCCc1cccc(Cl)c1 | N#C[CH]Cc1cccc(Cl)c1 + [H] | 391
methoxycarbonyl: COC(=O)CCc1cccc(Cl)c1 | COC(=O)[CH]Cc1cccc(Cl)c1 + [H] | 395
methoxy: COCCc1cccc(Cl)c1 | CO[CH]Cc1cccc(Cl)c1 + [H] | 398
hydroxy: OCCc1cccc(Cl)c1 | O[CH]Cc1cccc(Cl)c1 + [H] | 400
cyclopropyl: Clc1cccc(CCC2CC2)c1 | Clc1cccc(C[CH]C2CC2)c1 + [H] | 407
methyl: CCCc1cccc(Cl)c1 | C[CH]Cc1cccc(Cl)c1 + [H] | 415
ethyl: CCCCc1cccc(Cl)c1 | CC[CH]Cc1cccc(Cl)c1 + [H] | 416
isopropyl: CC(C)CCc1cccc(Cl)c1 | CC(C)[CH]Cc1cccc(Cl)c1 + [H] | 416
hydroxymethyl: OCCCc1cccc(Cl)c1 | OC[CH]Cc1cccc(Cl)c1 + [H] | 420
H: CCc1cccc(Cl)c1 | [CH2]Cc1cccc(Cl)c1 + [H] | 426

### Proton affinity

substituent: molecule | product | proton affinity (kJ/mol)
cyano: N#CN1CCC(Br)CC1=O | N#CN1CCC(Br)CC1=[OH+] | 825
carboxy: O=C(O)N1CCC(Br)CC1=O | O=C(O)N1CCC(Br)CC1=[OH+] | 846
formyl: O=CN1CCC(Br)CC1=O | O=CN1CCC(Br)CC1=[OH+] | 862
chloro: O=C1CC(Br)CCN1Cl | [OH+]=C1CC(Br)CCN1Cl | 879
bromo: O=C1CC(Br)CCN1Br | [OH+]=C1CC(Br)CCN1Br | 885
acetyl: CC(=O)N1CCC(Br)CC1=O | CC(=O)N1CCC(Br)CC1=[OH+] | 894
hydroxymethyl: O=C1CC(Br)CCN1CO | OCN1CCC(Br)CC1=[OH+] | 898
mercapto: O=C1CC(Br)CCN1S | [OH+]=C1CC(Br)CCN1S | 899
methyl: CN1CCC(Br)CC1=O | CN1CCC(Br)CC1=[OH+] | 903
methylthio: CSN1CCC(Br)CC1=O | CSN1CCC(Br)CC1=[OH+] | 913
methoxy: CON1CCC(Br)CC1=O | CON1CCC(Br)CC1=[OH+] | 914
tert-butyl: CC(C)(C)N1CCC(Br)CC1=O | CC(C)(C)N1CCC(Br)CC1=[OH+] | 925

H: N#CCc1ccccn1 (2-cyanomethylpyridine) | N#CCc1cccc[nH+]1 | 910
methyl: Cc1cccnc1CC#N | Cc1ccc[nH+]c1CC#N | 926
ethyl: CCc1cccnc1CC#N | CCc1ccc[nH+]c1CC#N | 930
cyclopropyl: N#CCc1ncccc1C1CC1 | N#CCc1[nH+]cccc1C1CC1 | 932
phenyl: N#CCc1ncccc1-c1ccccc1 | N#CCc1[nH+]cccc1-c1ccccc1 | 932
aminomethyl: N#CCc1ncccc1CN | N#CCc1[nH+]cccc1CN | 935